Bonds broken and formed, calculated (isolated molecules, 298.15 K, bond dissociation enthalpies in kcal/mol, ±0.5 kcal/mol)

CN(CO)C(=O)CCO + C (methane) -> CCO (ethanol) + CC(=O)N(C)CO; broken C-C in CN(CO)C(=O)CCO 86.4, C-H in C (methane) 104.7; formed C-C in CCO (ethanol) 87.0, C-H in CC(=O)N(C)CO 98.9; ΔH 191.1 - 185.9 = 5.2 kcal/mol

COCN=CCC(=O)O + OO (hydrogen peroxide) -> COCN=CCO + O=C(O)O; broken C-C in COCN=CCC(=O)O 82.0, O-O in OO (hydrogen peroxide) 50.1; formed C-O in COCN=CCO 85.4, C-O in O=C(O)O 111.2; ΔH 132.1 - 196.6 = -64.5 kcal/mol

CC(=O)CC(N)CF + N (ammonia) -> CC(=O)CN + NCCF; broken C-C in CC(=O)CC(N)CF 77.4, N-H in N (ammonia) 107.2; formed C-N in CC(=O)CN 80.7, C-H in NCCF 91.1; ΔH 184.6 - 171.8 = 12.8 kcal/mol

Nc1ccc(F)cc1 + Cl (hydrogen chloride) -> Fc1ccc(NCl)cc1 + [H][H] (hydrogen); broken N-H in Nc1ccc(F)cc1 89.9, Cl-H in Cl (hydrogen chloride) 103.0; formed N-Cl in Fc1ccc(NCl)cc1 45.1, H-H in [H][H] (hydrogen) 104.1; ΔH 192.9 - 149.2 = 43.7 kcal/mol

NCC=CC(=O)CS + N (ammonia) -> NN (hydrazine) + CC=CC(=O)CS; broken N-C in NCC=CC(=O)CS 68.4, N-H in N (ammonia) 107.2; formed N-N in NN (hydrazine) 65.4, C-H in CC=CC(=O)CS 84.9; ΔH 175.6 - 150.3 = 25.3 kcal/mol